# Isomers, calculated (isolated molecules, 298.15 K)

## C11H12N2O (±1 kJ/mol)

{"isomer": "NC(=O)[C@@H]1C[C@H]1/C=C/c1ccncc1", "relative_enthalpy_kj_per_mol": 0}
{"isomer": "NC(=O)[C@@H]1C[C@@H]1/C=C/c1ccncc1", "relative_enthalpy_kj_per_mol": 2}
{"isomer": "NC(=O)[C@@H]1C[C@H]1/C=C\\c1ccncc1", "relative_enthalpy_kj_per_mol": 7}
{"isomer": "NC(=O)[C@@H]1C[C@@H]1/C=C\\c1ccncc1", "relative_enthalpy_kj_per_mol": 12}

## C11H14N2O2 (±3 kJ/mol)

{"isomer": "CC(=O)Nc1cccc(C)c1NC(C)=O", "relative_enthalpy_kj_per_mol": 0}
{"isomer": "CC(=O)Nc1c(CN)cccc1C(C)=O", "relative_enthalpy_kj_per_mol": 64}
{"isomer": "CC(=O)NCNc1cccc(C(C)=O)c1", "relative_enthalpy_kj_per_mol": 68}
{"isomer": "CC(=O)CNc1cccc(NC(C)=O)c1", "relative_enthalpy_kj_per_mol": 74}
{"isomer": "CN(C)c1cc(C2CC2)cc(C(=O)O)n1", "relative_enthalpy_kj_per_mol": 149}

## C10H16ClFS (±2 kJ/mol)

{"isomer": "CS[C@@]12CCCC[C@@H]1C[C@](F)(Cl)C2", "relative_enthalpy_kj_per_mol": 0}
{"isomer": "CC[C@@H](Cl)/C=C(/F)[C@@H]1CS[C@H](C)C1", "relative_enthalpy_kj_per_mol": 69}